# Conformers, computed (gas phase, atoms numbered as in the SMILES, hydrogens last, ±0.4 kJ/mol)

## C[P@](CCC[C@@H]1CCCN1C#N)[C@H](NO)OC(=O)c1ncsn1

conformer	shape	relative energy (kJ/mol)
1	C1-P2-C3-C4 -159°; P2-C3-C4-C5 -175°; C3-C4-C5-C6 -55°; C4-C5-C6-C7 87°; C1-P2-C13-N14 55°; hydrogen bond O15-H···N12 2.01 Å	0.00
2	C1-P2-C3-C4 -167°; P2-C3-C4-C5 175°; C3-C4-C5-C6 -63°; C4-C5-C6-C7 -152°; C1-P2-C13-N14 -168°	0.36
3	C1-P2-C3-C4 76°; P2-C3-C4-C5 69°; C3-C4-C5-C6 -177°; C4-C5-C6-C7 177°; C1-P2-C13-N14 -167°	5.75
4	C1-P2-C3-C4 -162°; P2-C3-C4-C5 -49°; C3-C4-C5-C6 173°; C4-C5-C6-C7 -177°; C1-P2-C13-N14 32°	7.28
5	C1-P2-C3-C4 100°; P2-C3-C4-C5 -63°; C3-C4-C5-C6 -66°; C4-C5-C6-C7 -72°; C1-P2-C13-N14 48°	14.43

## C[P@](CCC[C@@H]1CN[C@H]2C[C@@H]12)[C@@H]1NCC[C@@H]1C=O

conformer	shape	relative energy (kJ/mol)
1	C1-P2-C3-C4 -62°; P2-C3-C4-C5 170°; C3-C4-C5-C6 53°; C4-C5-C6-C7 169°; C1-P2-C12-N13 -71°	0.00
2	C1-P2-C3-C4 72°; P2-C3-C4-C5 174°; C3-C4-C5-C6 177°; C4-C5-C6-C7 -76°; C1-P2-C12-N13 -71°	0.05
3	C1-P2-C3-C4 -57°; P2-C3-C4-C5 -95°; C3-C4-C5-C6 175°; C4-C5-C6-C7 -67°; C1-P2-C12-N13 36°; hydrogen bond N13-H···N8 2.22 Å	4.96
4	C1-P2-C3-C4 -66°; P2-C3-C4-C5 -176°; C3-C4-C5-C6 174°; C4-C5-C6-C7 -73°; C1-P2-C12-N13 -67°	6.61
5	C1-P2-C3-C4 75°; P2-C3-C4-C5 175°; C3-C4-C5-C6 176°; C4-C5-C6-C7 -76°; C1-P2-C12-N13 46°	9.78